Calculated electron affinities of radicals (gas phase, 298.15 K, ±0.5 kcal/mol)

| radical | anion | electron affinity (kcal/mol) |
| --- | --- | --- |
| Cc1ccc(N2C(=O)[CH]C(=O)NC2=O)cc1 | Cc1ccc(-n2c(=O)[cH-]c(=O)[nH]c2=O)cc1 | 80.0 |
| Cc1ccc(N2C(=O)CC(=O)[N]C2=O)cc1 | Cc1ccc(N2C(=O)CC(=O)[N-]C2=O)cc1 | 98.5 |
| C=CO[N]C1C(O)CCCC1C#N | C=CO[N-]C1C(O)CCCC1C#N | 42.1 |
| C=CONC1C([O])CCCC1C#N | C=CONC1C([O-])CCCC1C#N | 67.1 |
| C=CONC1[C](C#N)CCCC1O | C=CONC1[C-](C#N)CCCC1O | 46.2 |
| [C]#CC=CC[N+](=O)[O-] | [C-]#CC=CC[N+](=O)[O-] | 83.4 |
| [CH2]C(=O)CPCOC(F)(F)F | [CH2-]C(=O)CPCOC(F)(F)F | 54.1 |
| CC(=O)[CH]PCOC(F)(F)F | CC(=O)[CH-]PCOC(F)(F)F | 58.8 |
| [CH2]S(=O)(=O)COC(=O)C(N)O | [CH2-]S(=O)(=O)COC(=O)C(N)O | 65.5 |
| CS(=O)(=O)[CH]OC(=O)C(N)O | CS(=O)(=O)[CH-]OC(=O)C(N)O | 56.6 |
| CS(=O)(=O)COC(=O)[C](N)O | CS(=O)(=O)COC(=O)[C-](N)O | 35.5 |
| CS(=O)(=O)COC(=O)C([NH])O | CS(=O)(=O)COC(=O)C([NH-])O | 57.9 |
| CS(=O)(=O)COC(=O)C(N)[O] | CS(=O)(=O)COC(=O)C(N)[O-] | 75.3 |